One bond to hydrogen stretched or pressed: calculated positions (Å) and forces (kcal/mol/Å, ±0.2); atoms in the order of the SMILES, hydrogens last

molecule          bond    relaxed length (Å)  length (Å)  force on H, away from its neighbour (kcal/mol/Å)  energy above the relaxed shape (kcal/mol)
C/C=C/CP(=O)(O)O  O8–H17  0.962               1.058       -83.9                                             4.6

C/C=C/CP(=O)(O)O:

atom  x (Å)   y (Å)   z (Å)   Fx (kcal/mol/Å)  Fy (kcal/mol/Å)  Fz (kcal/mol/Å)
C1    -0.386  -1.895  -2.229  -0.7             -0.3             0.0
C2    -0.335  -1.424  -0.812  0.5              0.3              -0.3
C3    0.570   -0.569  -0.336  -0.2             0.3              0.7
C4    0.598   -0.090  1.084   0.6              -0.9             0.1
P5    0.219   1.657   1.168   -0.6             1.5              -3.5
O6    1.043   2.538   0.343   1.1              0.5              -0.1
O7    0.266   1.908   2.732   -0.2             0.2              0.7
O8    -1.338  1.770   0.844   -15.1            31.1             -73.3
H9    -0.298  -2.980  -2.283  0.1              0.1              -0.1
H10   -1.336  -1.629  -2.694  0.2              -0.1             0.1
H11   0.417   -1.455  -2.818  0.3              0.2              -0.1
H12   -1.090  -1.812  -0.136  -0.4             -0.1             0.2
H13   1.327   -0.161  -0.998  0.0              -0.1             0.0
H14   -0.122  -0.629  1.700   0.2              0.1              -0.1
H15   1.589   -0.214  1.525   -0.5             0.1              -0.1
H16   0.344   2.843   2.945   -0.1             -0.3             -0.2
H17   -1.483  2.179   -0.121  14.7             -32.3            76.1